Calculated geometry (gas phase, Å, at the energy minimum):

22
C9H8BNO3
H -2.6442 2.1246 1.0521
O -0.5905 1.6861 -2.9884
H -1.2118 0.3925 2.0584
O -0.0655 -1.1237 3.2088
N 1.6711 -1.5917 -0.0008
C -0.7921 1.3878 -1.6738
C -1.0954 0.6683 1.0229
C -1.7424 1.9970 -0.8984
H -1.2130 2.3678 -3.2504
O 1.6545 -2.5625 2.4979
H 0.0873 -1.5945 4.0315
C -1.8887 1.6309 0.4577
H -2.3819 2.7596 -1.3255
H 1.1786 -0.0024 -2.9292
C 1.8090 -1.2279 -1.2969
H 2.1478 -2.7328 1.6821
H 2.5758 -1.7495 -1.8529
C 0.7519 -0.9954 0.7539
C 1.0385 -0.2647 -1.8917
B 0.7664 -1.5767 2.2305
C 0.0504 0.3851 -1.1244
C -0.1058 0.0221 0.2366

Structure: OB(O)c1nccc2c(O)cccc12

22
C9H10O3
H -3.6731 1.3815 -0.7381
C -2.3586 -0.1934 -1.3007
O -3.0617 1.6646 -2.6378
H 3.3904 -1.7950 -0.1378
C 1.0839 0.5060 1.9302
C 0.6192 -0.0969 0.7663
H -1.9728 1.8578 -0.8745
H -2.2561 1.5771 -3.1529
H 2.7465 0.7390 3.2517
H -1.2003 -1.7201 -0.1701
H 4.2352 -0.7447 1.9371
C -2.7608 1.2494 -1.3174
H -3.1117 -0.8981 -1.6339
H 1.0918 -1.3581 -0.9127
C 2.3858 0.2720 2.3462
C 3.2222 -0.5632 1.6095
O -1.0414 -0.4584 -1.8524
C 1.4434 -0.9225 0.0109
H 0.4171 1.1446 2.4910
C 2.7463 -1.1541 0.4475
C -1.2656 -0.6810 -0.4748
O -0.6797 0.1934 0.4125

Structure: OC[C@H]1O[C@H]1Oc1ccccc1

22
C9H10O3
H -2.8974 1.0453 -2.0025
H -0.4212 0.7950 -1.2751
C 0.9709 -0.3929 0.6017
H -1.7766 2.3072 1.0866
H 0.8243 -3.5755 -0.5082
C -0.7203 0.9668 -0.2480
C -1.7971 1.8741 0.0927
H 3.9447 -1.5980 1.6539
O -2.0015 0.4422 0.0870
H -2.1133 3.5911 -1.1287
C -2.5763 2.6211 -0.9534
H -0.5329 -1.5173 -0.4480
O 0.2806 0.7960 0.6788
C 1.2227 -2.6904 -0.0331
C 2.9707 -1.5820 1.1859
H -3.5917 2.7924 -0.5831
H 2.5909 0.4851 1.6788
O -2.5924 1.9386 -2.1862
C 2.4759 -2.7250 0.5628
C 2.2232 -0.4139 1.2059
C 0.4562 -1.5271 -0.0147
H 3.0607 -3.6329 0.5471

Structure: OC[C@H]1O[C@@H]1Oc1ccccc1